Bonds broken and formed, computed (isolated molecules, 298.15 K, bond dissociation enthalpies in kcal/mol, from a machine-learned potential, ±0.6 kcal/mol):

CC(=O)c1ccc2c([N+](=O)[O-])c[nH]c2c1 + N → CN + O=Cc1ccc2c([N+](=O)[O-])c[nH]c2c1: ΔH 17.2 kcal/mol
  broken: C-C in CC(=O)c1ccc2c([N+](=O)[O-])c[nH]c2c1 85.5, N-H in N 107.2
  formed: C-N in CN 84.2, C-H in O=Cc1ccc2c([N+](=O)[O-])c[nH]c2c1 91.3

CC(C)(C)c1c[nH]c2cc(Br)ccc12 + S → CC(C)(C)S + Brc1ccc2cc[nH]c2c1: ΔH 4.7 kcal/mol
  broken: C-C in CC(C)(C)c1c[nH]c2cc(Br)ccc12 106.9, S-H in S 90.9
  formed: C-S in CC(C)(C)S 73.0, C-H in Brc1ccc2cc[nH]c2c1 120.1

CC(C)(C)c1c[nH]c2cc(C#N)ccc12 + OO → N#CO + CC(C)(C)c1c[nH]c2cc(O)ccc12: ΔH -42.9 kcal/mol
  broken: C-C in CC(C)(C)c1c[nH]c2cc(C#N)ccc12 135.5, O-O in OO 50.1
  formed: C-O in N#CO 117.6, C-O in CC(C)(C)c1c[nH]c2cc(O)ccc12 110.9